Reaction energies, calculated (isolated molecules, 298.15 K, ±0.03 eV)

| reaction | type | reaction enthalpy (eV) | ΔG (eV) | log10 K |
| --- | --- | --- | --- | --- |
| O=C(O)C(c1ccccc1)C(F)F + ClCl (chlorine) -> O=C(O)C(Cl)(c1ccccc1)C(F)F + Cl (hydrogen chloride) | chlorination of a saturated carbon | -0.939 | -0.885 | 15.0 |
| O=C(O)C(c1ccccc1)C(F)F + C (methane) -> CC(F)F + O=C(O)Cc1ccccc1 (carboxymethylbenzene) | exchange of groups with methane | 0.029 | -0.080 | 1.4 |
| O=C(O)C(c1ccccc1)c1ccc(F)cc1 -> Fc1ccc(Cc2ccccc2)cc1 + O=C=O (carbon dioxide) | loss of carbon dioxide | -0.379 | -0.856 | 14.5 |
| O=C(O)C(c1ccccc1)c1ccc(F)cc1 + ClCl (chlorine) -> O=C(O)C(c1ccccc1)c1ccc(F)c(Cl)c1 + Cl (hydrogen chloride) | chlorination of the aromatic ring | -1.158 | -1.125 | 19.0 |
| O=C(O)CCc1ccccc1 + C (methane) -> CCCc1ccccc1 + O=CO (formic acid) | exchange of groups with methane | 0.430 | 0.322 | -5.4 |
| O=C(O)CCc1ccccc1 + C (methane) -> CCC(=O)O (propionic acid) + Cc1ccccc1 (toluene) | exchange of groups with methane | 0.114 | -0.032 | 0.5 |
| O=CC(OC(F)(F)F)c1ccccc1 + O (water) -> OC(O)C(OC(F)(F)F)c1ccccc1 | hydration of the carbonyl group | -0.429 | 0.079 | -1.3 |
| O=CC(OC(F)(F)F)c1ccccc1 + O[N+](=O)[O-] (nitric acid) -> O=CC(OC(F)(F)F)c1cccc([N+](=O)[O-])c1 + O (water) | nitration of the aromatic ring with nitric acid | -1.264 | -1.193 | 20.2 |
| O=CC(c1ccccc1)c1ccncc1 + C#N (hydrogen cyanide) -> N#CC(O)C(c1ccccc1)c1ccncc1 | addition of hydrogen cyanide to the carbonyl group | -0.620 | -0.117 | 2.0 |
| O=CC(c1ccccc1)c1ccncc1 + NO (hydroxylamine) -> ON=CC(c1ccccc1)c1ccncc1 + O (water) | oxime formation | -0.589 | -0.520 | 8.8 |
| O=CCc1ccccc1 + ClCl (chlorine) -> O=CCc1ccc(Cl)cc1 + Cl (hydrogen chloride) | chlorination of the aromatic ring | -1.262 | -1.239 | 20.9 |
| O=CCc1ccccc1 + C#N (hydrogen cyanide) -> N#CC(O)Cc1ccccc1 | addition of hydrogen cyanide to the carbonyl group | -0.648 | -0.137 | 2.3 |
| OB(O)C(F)c1ccccc1 + O[N+](=O)[O-] (nitric acid) -> O=[N+]([O-])c1ccccc1C(F)B(O)O + O (water) | nitration of the aromatic ring with nitric acid | -1.243 | -1.144 | 19.3 |
| OB(O)C(F)c1ccccc1 + ClCl (chlorine) -> OB(O)C(F)c1ccc(Cl)cc1 + Cl (hydrogen chloride) | chlorination of the aromatic ring | -1.274 | -1.253 | 21.2 |
| OB(O)C(c1ccccc1)c1ccc(Cl)cc1 + C (methane) -> Cc1ccc(Cl)cc1 + OB(O)Cc1ccccc1 | exchange of groups with methane | 0.036 | -0.115 | 1.9 |
| OB(O)C(c1ccccc1)c1ccc(Cl)cc1 + ClCl (chlorine) -> OB(O)C(c1ccc(Cl)cc1)c1ccc(Cl)cc1 + Cl (hydrogen chloride) | chlorination of the aromatic ring | -1.273 | -1.244 | 21.0 |